Conformers, computed (isolated molecules, atoms numbered as in the SMILES, hydrogens last, ±0.4 kJ/mol)

CN(C)[C@H]1OCO[C@H]1C[C@H]1C[C@H](S(C)(=O)=O)c2cccnc21

conformer	shape	ΔE (kJ/mol)
1	C1-N2-C4-O5 76°; O7-C8-C9-C10 -66°; C8-C9-C10-C11 72°; C11-C12-S13-C14 70°	0.00
2	C1-N2-C4-O5 77°; O7-C8-C9-C10 179°; C8-C9-C10-C11 62°; C11-C12-S13-C14 -174°	3.89
3	C1-N2-C4-O5 75°; O7-C8-C9-C10 -68°; C8-C9-C10-C11 164°; C11-C12-S13-C14 -174°	5.92
4	C1-N2-C4-O5 -51°; O7-C8-C9-C10 -161°; C8-C9-C10-C11 -60°; C11-C12-S13-C14 64°	7.53
5	C1-N2-C4-O5 58°; O7-C8-C9-C10 -66°; C8-C9-C10-C11 160°; C11-C12-S13-C14 -60°	9.73

CN(C)[C@H]1OCO[C@H]1C[C@H]1C[C@@H](S(C)(=O)=O)c2cccnc21

conformer	shape	ΔE (kJ/mol)
1	C1-N2-C4-O5 -52°; O7-C8-C9-C10 -168°; C8-C9-C10-C11 -74°; C11-C12-S13-C14 -59°	0.00
2	C1-N2-C4-O5 -50°; O7-C8-C9-C10 -61°; C8-C9-C10-C11 74°; C11-C12-S13-C14 65°	1.96
3	C1-N2-C4-O5 -50°; O7-C8-C9-C10 -59°; C8-C9-C10-C11 76°; C11-C12-S13-C14 64°	2.02
4	C1-N2-C4-O5 -49°; O7-C8-C9-C10 -67°; C8-C9-C10-C11 164°; C11-C12-S13-C14 65°	3.41
5	C1-N2-C4-O5 -51°; O7-C8-C9-C10 180°; C8-C9-C10-C11 63°; C11-C12-S13-C14 -64°	6.68